# Calculated proton affinities (isolated molecules, 298.15 K, machine-learned potential, ±0.5 kcal/mol)

## C=CCC(=O)CS

ion formed	atom	proton affinity (kcal/mol)
C=CCC(=[OH+])CS	O	201.0

## C=CCC(=O)Cc1ccc(N)cc1

ion formed	atom	proton affinity (kcal/mol)
C=CCC(=O)Cc1ccc([NH3+])cc1	N	212.3
C=CCC(=[OH+])Cc1ccc(N)cc1	O	210.9

## C=CCC(=O)Cc1ccccc1

ion formed	atom	proton affinity (kcal/mol)
C=CCC(=[OH+])Cc1ccccc1	O	205.7

## C=CCC(=O)Oc1ccccc1

ion formed	atom	proton affinity (kcal/mol)
C=CCC(=[OH+])Oc1ccccc1	O	202.5

## C=CCCC(=O)F

ion formed	atom	proton affinity (kcal/mol)
C=CCCC(=[OH+])F	O	183.9

## CC#CC(=O)Cc1ccc(C(F)(F)F)cc1

ion formed	atom	proton affinity (kcal/mol)
CC#CC(=[OH+])Cc1ccc(C(F)(F)F)cc1	O	202.2

## CC#CCC(=O)F

ion formed	atom	proton affinity (kcal/mol)
CC#CCC(=[OH+])F	O	180.7

## CC#CCC(=O)OC(C)=O

ion formed	atom	proton affinity (kcal/mol)
CC#CCC(=[OH+])OC(C)=O	O	200.8
CC#CCC(=O)OC(C)=[OH+]	O	198.6